## Calculated geometry of O=[N+]([O-])c1ccc(-c2ccnc(CCO)n2)cc1, C12H11N3O3 (isolated molecules, Å, at the energy minimum)

29
C12H11N3O3
C 0.647 -2.238 -2.553
C -0.543 -0.199 0.228
C -0.013 0.964 0.978
C -1.765 -0.795 0.537
O 0.792 4.902 3.806
C 1.876 2.335 1.609
H -2.384 -0.455 1.352
N 0.217 -0.669 -0.765
C -0.850 1.768 1.757
H -1.911 1.570 1.804
H -0.910 -2.490 -4.018
H -0.969 3.482 3.063
H 0.605 -3.304 -4.408
C 1.019 3.107 2.378
C -0.339 2.847 2.462
O 2.767 4.458 3.033
O -0.539 -4.305 -3.088
H 2.926 2.578 1.572
H 1.140 -1.383 -3.016
C -2.147 -1.875 -0.235
C -0.081 -3.069 -3.597
N 1.568 4.244 3.130
C 1.350 1.263 0.905
H 1.986 0.645 0.290
H 1.431 -2.850 -2.099
H -3.082 -2.389 -0.052
N -1.397 -2.349 -1.232
C -0.235 -1.721 -1.453
H -1.158 -4.073 -2.386

Rotational constants (GHz): 1.499, 0.154, 0.141